# Heats of reaction, calculated (isolated molecules, 298.15 K, ±0.8 kcal/mol)

reaction: type; reaction enthalpy (kcal/mol); Gibbs energy of reaction (kcal/mol); log10 K
- C#Cc1ccc2ccc(C(C)C)nc2c1 + C (methane) -> C#C (acetylene) + Cc1ccc2ccc(C(C)C)nc2c1: exchange of groups with methane; 7.5; 7.1; -5.2
- C#Cc1ccc2ccc(C(C)C)nc2c1 + [H][H] (hydrogen) -> C=Cc1ccc2ccc(C(C)C)nc2c1: hydrogenation of the C#C bond to C=C; -41.5; -32.6; 23.9